# Bonds broken and formed (calculated, isolated molecules, 298.15 K, bond dissociation enthalpies in kJ/mol, machine-learned potential, ±3 kJ/mol)

c1ccc(Cc2cocc2C2CC2)cc1 + water, O -> OCc1cocc1C1CC1 + benzene, c1ccccc1; broken C-C in c1ccc(Cc2cocc2C2CC2)cc1 386, O-H in water, O 496; formed C-O in OCc1cocc1C1CC1 345, C-H in benzene, c1ccccc1 471; ΔH 882 - 816 = 66 kJ/mol

CC(=O)c1ccc2ccc(F)cc2n1 + chloromethane, CCl -> methane, C + CC(=O)c1ccc2c(Cl)cc(F)cc2n1; broken H-C in CC(=O)c1ccc2ccc(F)cc2n1 475, C-Cl in chloromethane, CCl 350; formed H-C in methane, C 438, C-Cl in CC(=O)c1ccc2c(Cl)cc(F)cc2n1 403; ΔH 825 - 841 = -16 kJ/mol

CC(=O)Nc1ccc(C(C)C)[nH]1 + hydrogen fluoride, F -> CC(C)c1ccc(F)[nH]1 + acetamide, CC(N)=O; broken C-N in CC(=O)Nc1ccc(C(C)C)[nH]1 497, F-H in hydrogen fluoride, F 570; formed C-F in CC(C)c1ccc(F)[nH]1 539, N-H in acetamide, CC(N)=O 467; ΔH 1067 - 1006 = 61 kJ/mol